# Electron affinities of radicals, computed (gas phase, 298.15 K, from a machine-learned potential, ±2 kJ/mol)

| radical | anion | electron affinity (kJ/mol) |
| --- | --- | --- |
| C=C[CH]C(=O)C=CCCO | C=C[CH-]C(=O)C=CCCO | 234.0 |
| C=CCC(=O)C=CCC[O] | C=CCC(=O)C=CCC[O-] | 235.2 |
| CN(C[N+](=O)[O-])C(=O)[CH]C1CC1 | CN(C[N+](=O)[O-])C(=O)[CH-]C1CC1 | 185.7 |
| CC(C)(C)CO[CH]C(N)=O | CC(C)(C)CO[CH-]C(N)=O | 112.7 |
| CC(C)(C)COCC([NH])=O | CC(C)(C)COCC([NH-])=O | 294.0 |
| [O]CC(Br)c1ccc(C(F)(F)F)cc1 | [O-]CC(Br)c1ccc(C(F)(F)F)cc1 | 272.0 |
| [CH2]C(=O)NC(CC(F)F)OC(C)=O | [CH2-]C(=O)NC(CC(F)F)OC(C)=O | 200.4 |
| CC(=O)[N]C(CC(F)F)OC(C)=O | CC(=O)[N-]C(CC(F)F)OC(C)=O | 325.4 |
| [CH2]C(=O)OC(CC(F)F)NC(C)=O | [CH2-]C(=O)OC(CC(F)F)NC(C)=O | 229.3 |
| COC([O])(Cc1ccncc1)c1ccc(F)cc1 | COC([O-])(Cc1ccncc1)c1ccc(F)cc1 | 311.7 |